Calculated electron affinities of radicals (isolated molecules, 298.15 K, machine-learned potential, ±0.6 kcal/mol)

| radical | anion | electron affinity (kcal/mol) |
| --- | --- | --- |
| C=Cc1cc2ccc(C[NH])cc2o1 | C=Cc1cc2ccc(C[NH-])cc2o1 | 26.5 |
| [CH2]C(=O)Nc1ccc2cc(C=C)oc2c1 | C=Cc1cc2ccc(NC([CH2-])=O)cc2o1 | 46.5 |
| [CH2]C(=O)Oc1ccc2cc(C=C)oc2c1 | C=Cc1cc2ccc(OC([CH2-])=O)cc2o1 | 52.3 |
| [CH2]S(=O)(=O)c1ccc2cc(C=C)oc2c1 | C=Cc1cc2ccc(S([CH2-])(=O)=O)cc2o1 | 55.8 |
| C=Cc1cc2ccc([S])cc2o1 | C=Cc1cc2ccc([S-])cc2o1 | 56.2 |
| C=Cc1cc2ccc([N]C(C)=O)cc2o1 | C=Cc1cc2ccc([N-]C(C)=O)cc2o1 | 61.9 |